Computed effects of one substituent (gas phase, 298.15 K, from a machine-learned potential, ±0.4 kcal/mol)

Bond dissociation enthalpy:

substituent: molecule; product; bond dissociation enthalpy (kcal/mol)
bromo: CC(C)(C)Br; [CH2]C(C)(C)Br + [H]; 99.8
dimethylamino: CN(C)C(C)(C)C; [CH2]C(C)(C)N(C)C + [H]; 101.3
tert-butyl: CC(C)(C)C(C)(C)C; [CH2]C(C)(C)C(C)(C)C + [H]; 101.5
acetyl: CC(=O)C(C)(C)C; [CH2]C(C)(C)C(C)=O + [H]; 101.5
isopropyl: CC(C)C(C)(C)C; [CH2]C(C)(C)C(C)C + [H]; 101.6
chloro: CC(C)(C)Cl; [CH2]C(C)(C)Cl + [H]; 101.6
amino: CC(C)(C)N; [CH2]C(C)(C)N + [H]; 101.7
hydroxymethyl: CC(C)(C)CO; [CH2]C(C)(C)CO + [H]; 101.7
methoxy: COC(C)(C)C; [CH2]C(C)(C)OC + [H]; 102.0
benzyl: CC(C)(C)Cc1ccccc1; [CH2]C(C)(C)Cc1ccccc1 + [H]; 102.3
methoxycarbonyl: COC(=O)C(C)(C)C; [CH2]C(C)(C)C(=O)OC + [H]; 102.3
vinyl: C=CC(C)(C)C; [CH2]C(C)(C)C=C + [H]; 102.4
hydroxy: tert-butanol (CC(C)(C)O); [CH2]C(C)(C)O + [H]; 102.5
acetoxy: CC(=O)OC(C)(C)C; [CH2]C(C)(C)OC(C)=O + [H]; 102.5
cyclopropyl: tert-butylcyclopropane (CC(C)(C)C1CC1); [CH2]C(C)(C)C1CC1 + [H]; 102.5
nitro: CC(C)(C)[N+](=O)[O-]; [CH2]C(C)(C)[N+](=O)[O-] + [H]; 103.1
ethynyl: tert-butylacetylene (C#CC(C)(C)C); C#CC([CH2])(C)C + [H]; 103.2
acetamido: CC(=O)NC(C)(C)C; [CH2]C(C)(C)NC(C)=O + [H]; 103.2
fluoro: CC(C)(C)F; [CH2]C(C)(C)F + [H]; 103.5
cyano: CC(C)(C)C#N; [CH2]C(C)(C)C#N + [H]; 103.6

Deprotonation enthalpy:

substituent: molecule; product; deprotonation enthalpy (kcal/mol)
methylsulfonyl: COCC(=O)OCS(C)(=O)=O; CO[CH-]C(=O)OCS(C)(=O)=O; 351.2
nitro: COCC(=O)OC[N+](=O)[O-]; CO[CH-]C(=O)OC[N+](=O)[O-]; 354.8
bromo: COCC(=O)OCBr; CO[CH-]C(=O)OCBr; 357.2
cyano: COCC(=O)OCC#N; CO[CH-]C(=O)OCC#N; 357.6
hydroxymethyl: COCC(=O)OCCO; CO[CH-]C(=O)OCCO; 359.2
chloro: COCC(=O)OCCl; CO[CH-]C(=O)OCCl; 359.3
trifluoromethyl: COCC(=O)OCC(F)(F)F; CO[CH-]C(=O)OCC(F)(F)F; 360.4
acetyl: COCC(=O)OCC(C)=O; CO[CH-]C(=O)OCC(C)=O; 361.2
hydroxy: COCC(=O)OCO; CO[CH-]C(=O)OCO; 361.6
acetoxy: COCC(=O)OCOC(C)=O; CO[CH-]C(=O)OCOC(C)=O; 361.8
methylthio: COCC(=O)OCSC; CO[CH-]C(=O)OCSC; 362.6
mercapto: COCC(=O)OCS; CO[CH-]C(=O)OCS; 363.1
methoxycarbonyl: COCC(=O)OCC(=O)OC; CO[CH-]C(=O)OCC(=O)OC; 366.1
amino: COCC(=O)OCN; CO[CH-]C(=O)OCN; 366.3
phenyl: COCC(=O)OCc1ccccc1; CO[CH-]C(=O)OCc1ccccc1; 366.8
benzyl: COCC(=O)OCCc1ccccc1; CO[CH-]C(=O)OCCc1ccccc1; 366.9
aminomethyl: COCC(=O)OCCN; CO[CH-]C(=O)OCCN; 367.0
propynyl: CC#CCOC(=O)COC; CC#CCOC(=O)[CH-]OC; 368.7
cyclopropyl: COCC(=O)OCC1CC1; CO[CH-]C(=O)OCC1CC1; 369.5
ethyl: CCCOC(=O)COC; CCCOC(=O)[CH-]OC; 370.0